# Conformers, calculated (isolated molecules, atoms numbered as in the SMILES, hydrogens last, ±0.4 kJ/mol)

## O=C[C@H]1C(=O)OC[C@H]1[C@@H]1CO1

{"conformer": "1", "shape": "O1-C2-C3-C4 -150°; C7-C8-C9-C10 29°", "energy_above_the_lowest_kj_per_mol": 0.0}
{"conformer": "2", "shape": "O1-C2-C3-C4 -95°; C7-C8-C9-C10 -100°", "energy_above_the_lowest_kj_per_mol": 5.1}
{"conformer": "3", "shape": "O1-C2-C3-C4 -179°; C7-C8-C9-C10 179°", "energy_above_the_lowest_kj_per_mol": 5.9}
{"conformer": "4", "shape": "O1-C2-C3-C4 126°; C7-C8-C9-C10 143°", "energy_above_the_lowest_kj_per_mol": 8.0}
{"conformer": "5", "shape": "O1-C2-C3-C4 128°; C7-C8-C9-C10 -106°", "energy_above_the_lowest_kj_per_mol": 9.1}

## O=C[C@H]1C(=O)OC[C@@H]1[C@@H]1CO1

{"conformer": "1", "shape": "O1-C2-C3-C4 -131°; C7-C8-C9-C10 20°", "energy_above_the_lowest_kj_per_mol": 0.0}
{"conformer": "2", "shape": "O1-C2-C3-C4 -128°; C7-C8-C9-C10 144°", "energy_above_the_lowest_kj_per_mol": 1.1}
{"conformer": "3", "shape": "O1-C2-C3-C4 -116°; C7-C8-C9-C10 -83°", "energy_above_the_lowest_kj_per_mol": 2.2}
{"conformer": "4", "shape": "O1-C2-C3-C4 -119°; C7-C8-C9-C10 145°", "energy_above_the_lowest_kj_per_mol": 4.0}
{"conformer": "5", "shape": "O1-C2-C3-C4 -119°; C7-C8-C9-C10 38°", "energy_above_the_lowest_kj_per_mol": 8.1}

## CO[C@H](N)C(=O)OCSC

{"conformer": "1", "shape": "C1-O2-C3-N4 -170°; O2-C3-N4-H15 -61°; O2-C3-C5-O6 -107°; C3-C5-O7-C8 -178°; C5-O7-C8-S9 177°", "energy_above_the_lowest_kj_per_mol": 0.0}
{"conformer": "2", "shape": "C1-O2-C3-N4 -167°; O2-C3-N4-H15 58°; O2-C3-C5-O6 -103°; C3-C5-O7-C8 -177°; C5-O7-C8-S9 179°", "energy_above_the_lowest_kj_per_mol": 0.1}
{"conformer": "3", "shape": "C1-O2-C3-N4 -176°; O2-C3-N4-H15 -62°; O2-C3-C5-O6 63°; C3-C5-O7-C8 -178°; C5-O7-C8-S9 -177°", "energy_above_the_lowest_kj_per_mol": 0.4}
{"conformer": "4", "shape": "C1-O2-C3-N4 -166°; O2-C3-N4-H15 -61°; O2-C3-C5-O6 -96°; C3-C5-O7-C8 -179°; C5-O7-C8-S9 -169°", "energy_above_the_lowest_kj_per_mol": 0.5}

## O=[N+]([O-])/C=N/CCc1ccccc1

{"conformer": "1", "shape": "O1-N2-C4-N5 -175°; C4-N5-C6-C7 106°; N5-C6-C7-C8 -66°; C6-C7-C8-C9 -84°", "energy_above_the_lowest_kj_per_mol": 0.0}
{"conformer": "2", "shape": "O1-N2-C4-N5 -2°; C4-N5-C6-C7 -104°; N5-C6-C7-C8 66°; C6-C7-C8-C9 -95°", "energy_above_the_lowest_kj_per_mol": 0.1}
{"conformer": "3", "shape": "O1-N2-C4-N5 -1°; C4-N5-C6-C7 120°; N5-C6-C7-C8 178°; C6-C7-C8-C9 -86°", "energy_above_the_lowest_kj_per_mol": 5.6}

## O=[N+]([O-])/C=N\CCc1ccccc1

{"conformer": "1", "shape": "O1-N2-C4-N5 39°; C4-N5-C6-C7 97°; N5-C6-C7-C8 -65°; C6-C7-C8-C9 103°", "energy_above_the_lowest_kj_per_mol": 0.0}
{"conformer": "2", "shape": "O1-N2-C4-N5 -36°; C4-N5-C6-C7 98°; N5-C6-C7-C8 178°; C6-C7-C8-C9 86°", "energy_above_the_lowest_kj_per_mol": 2.1}
{"conformer": "3", "shape": "O1-N2-C4-N5 -34°; C4-N5-C6-C7 -143°; N5-C6-C7-C8 66°; C6-C7-C8-C9 -96°", "energy_above_the_lowest_kj_per_mol": 3.6}
{"conformer": "4", "shape": "O1-N2-C4-N5 -31°; C4-N5-C6-C7 -152°; N5-C6-C7-C8 66°; C6-C7-C8-C9 -93°", "energy_above_the_lowest_kj_per_mol": 3.7}

## N#Cc1ccc(-c2nccc(C(=O)O)n2)cc1

{"conformer": "1", "shape": "C5-C6-C7-N8 -1°; C10-C11-C12-O13 1°; C11-C12-O14-H22 0°; hydrogen bond O14-H···N15 2.01 Å", "energy_above_the_lowest_kj_per_mol": 0.0}
{"conformer": "2", "shape": "C5-C6-C7-N8 -180°; C10-C11-C12-O13 -1°; C11-C12-O14-H22 -180°", "energy_above_the_lowest_kj_per_mol": 7.9}
{"conformer": "3", "shape": "C5-C6-C7-N8 0°; C10-C11-C12-O13 -180°; C11-C12-O14-H22 -180°", "energy_above_the_lowest_kj_per_mol": 12.3}